# Geometry and vibrations (computed, gas phase, Å, at the energy minimum)

## COC(=O)N1C[C@@H](NC(C)=O)CC1=O, C8H12N2O4

26
COC(=O)N1C[C@@H](NC(C)=O)CC1=O
C 0.61 3.12 2.96
O -0.11 2.40 1.95
C 0.66 1.86 1.02
O 1.87 1.93 0.98
N -0.06 1.19 0.04
C 0.67 0.51 -1.03
C -0.38 -0.42 -1.63
N -0.45 -1.68 -0.90
C 0.53 -2.61 -1.05
C 0.37 -3.86 -0.22
O 1.47 -2.44 -1.80
C -1.67 0.35 -1.42
C -1.45 1.13 -0.13
O -2.30 1.59 0.58
H -0.15 3.49 3.64
H 1.30 2.46 3.47
H 1.17 3.94 2.51
H 1.02 1.24 -1.77
H 1.53 -0.02 -0.64
H -0.15 -0.64 -2.67
H -1.21 -1.84 -0.27
H 0.54 -4.73 -0.85
H -0.60 -3.94 0.26
H 1.15 -3.86 0.55
H -2.57 -0.26 -1.36
H -1.81 1.08 -2.22

Harmonic vibrations (cm^-1): 32, 47, 56, 56, 70, 99, 148, 164, 166, 190, 246, 315, 322, 339, 347, 428, 435, 467, 568, 591, 610, 644, 700, 784, 793, 825, 896, 916, 959, 994, 1015, 1028, 1053, 1061, 1085, 1123, 1188, 1194, 1206, 1228, 1247, 1271, 1278, 1304, 1327, 1372, 1392, 1400, 1411, 1470, 1479, 1483, 1495, 1498, 1509, 1525, 1544, 1748, 1783, 1819, 3058, 3061, 3069, 3070, 3117, 3137, 3140, 3153, 3155, 3164, 3186, 3650
Zero-point energy: 131.1 kcal/mol
Entropy at 298.15 K (vibrations below 60 cm^-1 counted as 60): 512.4 J/(mol K)
Rotational constants (GHz): 1.167, 0.407, 0.358

## CCOC#Cc1ccc(OC)cc1C, C12H14O2

28
CCOC#Cc1ccc(OC)cc1C
C 2.69 3.55 -1.09
C 2.84 2.69 -2.31
O 3.15 1.32 -1.95
C 2.16 0.70 -1.36
C 1.26 0.11 -0.82
C 0.19 -0.58 -0.16
C -0.01 -1.94 -0.37
C -1.04 -2.63 0.26
C -1.90 -1.94 1.10
O -2.94 -2.50 1.77
C -3.16 -3.88 1.57
C -1.71 -0.57 1.32
C -0.69 0.12 0.70
C -0.50 1.59 0.94
H 2.48 4.58 -1.39
H 1.87 3.20 -0.47
H 3.61 3.55 -0.49
H 1.94 2.69 -2.92
H 3.69 2.99 -2.92
H 0.66 -2.47 -1.03
H -1.16 -3.69 0.07
H -3.37 -4.10 0.52
H -4.02 -4.14 2.17
H -2.30 -4.47 1.90
H -2.40 -0.06 1.98
H 0.49 1.79 1.35
H -1.25 1.97 1.63
H -0.58 2.14 0.00

Harmonic vibrations (cm^-1): 14, 50, 52, 86, 95, 133, 149, 196, 223, 230, 254, 272, 316, 340, 371, 402, 437, 444, 454, 541, 571, 591, 597, 648, 730, 741, 816, 822, 863, 883, 941, 954, 1006, 1016, 1065, 1074, 1101, 1121, 1151, 1183, 1194, 1203, 1220, 1271, 1304, 1318, 1331, 1350, 1402, 1415, 1425, 1458, 1481, 1486, 1492, 1500, 1506, 1506, 1518, 1519, 1543, 1615, 1664, 2332, 3021, 3034, 3049, 3061, 3089, 3097, 3126, 3130, 3132, 3150, 3158, 3191, 3195, 3224
Zero-point energy: 145.3 kcal/mol
Entropy at 298.15 K (vibrations below 60 cm^-1 counted as 60): 506.8 J/(mol K)
Rotational constants (GHz): 2.125, 0.270, 0.242

## CP(C)[C@@H]1[C@@H](N)CCC[C@H]1NC(=O)c1ccccc1B(O)O, C15H24BN2O3P

46
CP(C)[C@@H]1[C@@H](N)CCC[C@H]1NC(=O)c1ccccc1B(O)O
C 2.49 0.83 1.80
P 2.06 -0.89 2.27
C 0.51 -0.63 3.21
C 1.45 -1.64 0.66
C 2.59 -2.54 0.11
N 3.02 -3.60 1.02
C 2.22 -3.20 -1.22
C 1.76 -2.18 -2.25
C 0.58 -1.38 -1.71
C 0.96 -0.67 -0.42
N -0.18 0.12 0.06
C -0.50 1.29 -0.54
O 0.24 1.81 -1.37
C -1.79 1.91 -0.09
C -2.00 2.02 1.29
C -3.17 2.59 1.78
C -4.14 3.02 0.90
C -3.94 2.89 -0.47
C -2.76 2.36 -1.00
B -2.66 2.32 -2.58
O -1.52 2.27 -3.31
O -3.85 2.37 -3.25
H 3.34 0.83 1.13
H 2.79 1.35 2.71
H 1.67 1.38 1.33
H 0.04 -1.59 3.41
H -0.20 0.02 2.71
H 0.77 -0.18 4.17
H 0.63 -2.31 0.94
H 3.46 -1.90 -0.07
H 3.23 -3.21 1.93
H 2.27 -4.26 1.14
H 3.07 -3.77 -1.57
H 1.41 -3.91 -1.03
H 2.58 -1.50 -2.50
H 1.48 -2.69 -3.18
H -0.26 -2.06 -1.51
H 0.25 -0.64 -2.43
H 1.75 0.05 -0.64
H -0.89 -0.34 0.59
H -1.23 1.70 1.97
H -3.31 2.69 2.85
H -5.06 3.45 1.27
H -4.71 3.21 -1.16
H -0.73 2.26 -2.74
H -3.71 2.38 -4.20

Harmonic vibrations (cm^-1): 16, 26, 44, 56, 71, 76, 80, 118, 136, 160, 168, 187, 198, 208, 220, 225, 237, 256, 285, 300, 305, 307, 326, 357, 379, 400, 403, 434, 447, 467, 475, 505, 527, 542, 565, 576, 602, 667, 675, 680, 725, 734, 744, 756, 776, 811, 814, 834, 841, 855, 871, 883, 889, 906, 913, 939, 949, 961, 979, 983, 1014, 1031, 1050, 1060, 1066, 1078, 1092, 1108, 1122, 1132, 1152, 1166, 1177, 1180, 1180, 1190, 1224, 1252, 1269, 1285, 1303, 1307, 1312, 1315, 1328, 1357, 1363, 1370, 1379, 1388, 1390, 1397, 1414, 1433, 1464, 1475, 1477, 1479, 1484, 1486, 1494, 1504, 1511, 1546, 1613, 1640, 1660, 1691, 2971, 2994, 3008, 3013, 3030, 3036, 3039, 3072, 3087, 3090, 3092, 3119, 3120, 3130, 3138, 3182, 3191, 3201, 3209, 3479, 3568, 3576, 3622, 3856
Zero-point energy: 243.2 kcal/mol
Entropy at 298.15 K (vibrations below 60 cm^-1 counted as 60): 654.0 J/(mol K)
Rotational constants (GHz): 0.427, 0.155, 0.125

## CP(C)[C@@H]1[C@H](N)CCC[C@@H]1NC(=O)c1ccccc1B(O)O, C15H24BN2O3P

46
CP(C)[C@@H]1[C@H](N)CCC[C@@H]1NC(=O)c1ccccc1B(O)O
C -2.67 1.46 -0.37
P -1.32 1.34 -1.60
C -1.74 2.79 -2.64
C 0.09 2.10 -0.63
C 1.39 2.08 -1.46
N 1.74 0.70 -1.83
C 2.54 2.69 -0.66
C 2.72 2.01 0.70
C 1.44 2.07 1.50
C 0.26 1.44 0.75
N 0.43 0.00 0.61
C -0.25 -0.88 1.36
O -1.04 -0.51 2.25
C 0.02 -2.32 1.05
C 1.35 -2.68 0.83
C 1.69 -3.99 0.53
C 0.69 -4.95 0.43
C -0.63 -4.59 0.63
C -1.01 -3.28 0.96
B -2.56 -3.05 1.18
O -3.38 -4.01 0.64
O -3.13 -2.03 1.86
H -2.71 2.45 0.10
H -3.61 1.28 -0.89
H -2.56 0.70 0.40
H -1.90 3.69 -2.05
H -2.65 2.57 -3.20
H -0.94 2.98 -3.36
H -0.17 3.15 -0.45
H 1.22 2.70 -2.34
H 1.03 0.31 -2.44
H 2.61 0.70 -2.34
H 2.32 3.75 -0.51
H 3.45 2.63 -1.25
H 3.53 2.50 1.24
H 3.02 0.97 0.55
H 1.55 1.56 2.46
H 1.18 3.11 1.72
H -0.64 1.58 1.34
H 1.01 -0.31 -0.16
H 2.13 -1.93 0.91
H 2.73 -4.26 0.38
H 0.94 -5.98 0.19
H -1.41 -5.33 0.54
H -4.30 -3.81 0.85
H -2.45 -1.42 2.21

Harmonic vibrations (cm^-1): 15, 27, 44, 59, 64, 78, 107, 109, 142, 157, 181, 191, 196, 209, 239, 246, 247, 273, 288, 294, 306, 331, 336, 345, 377, 401, 408, 427, 448, 466, 536, 552, 566, 572, 603, 662, 673, 690, 718, 721, 731, 740, 755, 772, 782, 818, 823, 832, 855, 866, 877, 885, 898, 904, 908, 931, 946, 967, 983, 994, 1008, 1012, 1031, 1036, 1062, 1065, 1084, 1088, 1106, 1126, 1137, 1170, 1178, 1181, 1205, 1213, 1226, 1249, 1280, 1292, 1296, 1310, 1318, 1331, 1335, 1352, 1368, 1379, 1382, 1394, 1398, 1413, 1420, 1432, 1466, 1470, 1477, 1478, 1482, 1484, 1490, 1501, 1516, 1566, 1613, 1639, 1643, 1678, 2975, 3006, 3020, 3023, 3024, 3026, 3044, 3067, 3084, 3092, 3105, 3109, 3110, 3124, 3130, 3175, 3186, 3199, 3208, 3479, 3488, 3522, 3569, 3858
Zero-point energy: 243.8 kcal/mol
Entropy at 298.15 K (vibrations below 60 cm^-1 counted as 60): 644.8 J/(mol K)
Rotational constants (GHz): 0.380, 0.182, 0.152